## Proton affinity by substituent, calculated (isolated molecules, 298.15 K, from a machine-learned potential, ±0.02 eV)

substituent,molecule,product,proton affinity (eV)
chloro,FC(F)(F)COCCl,FC(F)(F)C[OH+]CCl,7.353
methylthio,CSCOCC(F)(F)F,CSC[OH+]CC(F)(F)F,7.898
ethyl,CCCOCC(F)(F)F,CCC[OH+]CC(F)(F)F,8.026
tert-butyl,CC(C)(C)COCC(F)(F)F,CC(C)(C)C[OH+]CC(F)(F)F,8.105
cyclopropyl,FC(F)(F)COCC1CC1,FC(F)(F)C[OH+]CC1CC1,8.185